Computed enthalpies of homolysis (gas phase, 298.15 K, some bonds left out, ±0.6 kcal/mol):

**CC(C)OB(O)c1nccnc1C(N)=O**

{"bond": "N-H", "radicals_formed": "CC(C)OB(O)c1nccnc1C([NH])=O + [H]", "enthalpy_of_homolysis_kcal_per_mol": 117.1}
{"bond": "O-H", "radicals_formed": "CC(C)OB([O])c1nccnc1C(N)=O + [H]", "enthalpy_of_homolysis_kcal_per_mol": 114.8}
{"bond": "C-B", "radicals_formed": "CC(C)O[B]O + NC(=O)c1[c]nccn1", "enthalpy_of_homolysis_kcal_per_mol": 114.6}
{"bond": "C-H", "radicals_formed": "CC(C)OB(O)c1nc[c]nc1C(N)=O + [H]", "enthalpy_of_homolysis_kcal_per_mol": 107.8}
{"bond": "C-H", "radicals_formed": "CC(C)OB(O)c1n[c]cnc1C(N)=O + [H]", "enthalpy_of_homolysis_kcal_per_mol": 107.3}
{"bond": "C-H", "radicals_formed": "[CH2]C(C)OB(O)c1nccnc1C(N)=O + [H]", "enthalpy_of_homolysis_kcal_per_mol": 103.1}
{"bond": "C-N", "radicals_formed": "CC(C)OB(O)c1nccnc1[C]=O + [NH2]", "enthalpy_of_homolysis_kcal_per_mol": 101.8}
{"bond": "C-H", "radicals_formed": "C[C](C)OB(O)c1nccnc1C(N)=O + [H]", "enthalpy_of_homolysis_kcal_per_mol": 96.1}
{"bond": "C-C", "radicals_formed": "CC(C)OB(O)c1[c]nccn1 + N[C]=O", "enthalpy_of_homolysis_kcal_per_mol": 95.9}
{"bond": "C-O", "radicals_formed": "C[CH]C + NC(=O)c1nccnc1B([O])O", "enthalpy_of_homolysis_kcal_per_mol": 95.2}
{"bond": "C-C", "radicals_formed": "[CH3] + C[CH]OB(O)c1nccnc1C(N)=O", "enthalpy_of_homolysis_kcal_per_mol": 89.2}

**CC(C)OB(O)c1ncno1**

{"bond": "B-O", "radicals_formed": "CC(C)O[B]c1ncno1 + [OH]", "enthalpy_of_homolysis_kcal_per_mol": 150.2}
{"bond": "B-O", "radicals_formed": "CC(C)[O] + O[B]c1ncno1", "enthalpy_of_homolysis_kcal_per_mol": 140.8}
{"bond": "C-B", "radicals_formed": "CC(C)O[B]O + [c]1ncno1", "enthalpy_of_homolysis_kcal_per_mol": 125.9}
{"bond": "C-H", "radicals_formed": "CC(C)OB(O)c1n[c]no1 + [H]", "enthalpy_of_homolysis_kcal_per_mol": 119.2}
{"bond": "O-H", "radicals_formed": "CC(C)OB([O])c1ncno1 + [H]", "enthalpy_of_homolysis_kcal_per_mol": 118.3}
{"bond": "C-H", "radicals_formed": "[CH2]C(C)OB(O)c1ncno1 + [H]", "enthalpy_of_homolysis_kcal_per_mol": 103.1}
{"bond": "C-H", "radicals_formed": "C[C](C)OB(O)c1ncno1 + [H]", "enthalpy_of_homolysis_kcal_per_mol": 96.7}
{"bond": "C-O", "radicals_formed": "C[CH]C + [O]B(O)c1ncno1", "enthalpy_of_homolysis_kcal_per_mol": 96.3}
{"bond": "C-C", "radicals_formed": "[CH3] + C[CH]OB(O)c1ncno1", "enthalpy_of_homolysis_kcal_per_mol": 89.1}